Computed deprotonation enthalpies of N#CC1CC(F)C(=O)O1 (gas phase, 298.15 K, ±0.5 kcal/mol)

ion formed: atom; deprotonation enthalpy (kcal/mol)
N#CC1C[C-](F)C(=O)O1: C; 353.1
N#C[C-]1CC(F)C(=O)O1: C; 353.8